Calculated bonds broken and formed (isolated molecules, 298.15 K, bond dissociation enthalpies in kJ/mol, machine-learned potential, ±2 kJ/mol)

COC(=O)NCC(C)=O + hydrogen peroxide (OO) → acetic acid (CC(=O)O) + COC(=O)NCO; broken C-C in COC(=O)NCC(C)=O 327.7, O-O in hydrogen peroxide (OO) 209.5; formed C-O in acetic acid (CC(=O)O) 457.5, C-O in COC(=O)NCO 391.2; ΔH 537.2 - 848.7 = -311.5 kJ/mol